Tautomeric equilibria (calculated, isolated molecules, 298.15 K, ±1.4 kJ/mol)

tautomer A: tautomer B | ΔH (A to B) (kJ/mol) | ΔG (A to B) (kJ/mol)
- Nc1csc(S)n1: Nc1csc(=S)[nH]1 | -2 | 1
- Nc1nc(-c2ccccc2)cs1: N=c1[nH]c(-c2ccccc2)cs1 | 39 | 38
- Nc1nc(Br)cs1: N=c1[nH]c(Br)cs1 | 54 | 52
- Nc1nc(C=O)cs1: N=c1[nH]c(C=O)cs1 | 38 | 38
- Nc1nc(CO)cs1: N=c1[nH]c(CO)cs1 | 38 | 37
- Nc1nc(Cl)cs1: N=c1[nH]c(Cl)cs1 | 44 | 42
- Nc1nc(F)cs1: N=c1[nH]c(F)cs1 | 52 | 50
- Nc1nc(O)cs1: N=C1N=C(O)CS1 | 13 | 13
- Nc1nc(O)cs1: N=C1NC(=O)CS1 | -39 | -39
- Nc1nc(O)cs1: NC1=NC(=O)CS1 | -37 | -41
- Nc1nc(O)cs1: N=c1[nH]c(O)cs1 | 52 | 50
- Nc1nc(S)cs1: N=C1N=C(S)CS1 | 31 | 35
- Nc1nc(S)cs1: N=c1[nH]c(S)cs1 | 49 | 51
- Nc1nc(S)cs1: N=C1NC(=S)CS1 | -5 | -1
- Nc1nc(S)cs1: NC1=NC(=S)CS1 | 1 | 3
- Nc1nccs1: N=c1[nH]ccs1 | 37 | 36
- O=C(O)c1csc(O)n1: O=C(O)c1csc(=O)[nH]1 | -40 | -41
- O=C(O)c1csc(S)n1: O=C(O)c1csc(=S)[nH]1 | -14 | -12